Calculated positions (Å) and forces (eV/Å, ±0.009), a distorted molecule. Atoms in the order of the SMILES, hydrogens last

## CC=C=CC[S@](C)=O

Energy above the relaxed shape: 0.260 eV

atom x y z Fx Fy Fz
C1 1.814 2.152 0.042 1.366 0.421 0.307
C2 0.348 2.252 0.236 -0.707 -2.439 -0.483
C3 -0.483 1.255 -0.053 1.428 1.731 0.370
C4 -1.290 0.295 -0.354 -1.233 -0.069 -1.662
C5 -1.677 -0.766 0.564 0.513 -1.257 1.290
S6 -1.206 -2.428 -0.075 0.110 -0.118 2.813
C7 0.529 -2.157 -0.123 1.438 -0.386 -0.260
O8 -1.667 -2.531 -1.432 -0.760 -0.038 -2.461
H9 2.390 2.247 0.993 -0.573 0.132 -0.537
H10 2.153 2.968 -0.617 0.015 -0.321 0.215
H11 2.145 1.202 -0.384 -0.349 0.123 -0.124
H12 -0.079 3.098 0.682 -0.357 1.275 0.483
H13 -1.752 0.245 -1.364 0.431 0.103 0.708
H14 -2.745 -0.897 0.702 -0.228 0.290 -0.049
H15 -1.190 -0.681 1.562 -0.369 -0.012 -0.630
H16 0.960 -1.971 0.871 -0.331 -0.202 -0.172
H17 0.734 -1.289 -0.745 0.046 0.005 -0.190
H18 0.999 -3.067 -0.571 -0.439 0.762 0.382